Conformers (calculated, gas phase, atoms numbered as in the SMILES, hydrogens last, ±0.4 kJ/mol):

O=C1O[C@H](F)C[C@@H]1C(F)(F)F

{"conformer": "1", "shape": "C6-C7-C8-F9 -60°", "energy_above_the_lowest_kj_per_mol": 0.0}
{"conformer": "2", "shape": "C6-C7-C8-F9 177°", "energy_above_the_lowest_kj_per_mol": 4.6}

O=C1O[C@H](F)C[C@H]1CO

{"conformer": "1", "shape": "C6-C7-C8-O9 59°; C7-C8-O9-H16 78°", "energy_above_the_lowest_kj_per_mol": 0.0}
{"conformer": "2", "shape": "C6-C7-C8-O9 -179°; C7-C8-O9-H16 -56°; hydrogen bond O9-H···O1 2.14 Å", "energy_above_the_lowest_kj_per_mol": 0.9}
{"conformer": "3", "shape": "C6-C7-C8-O9 -63°; C7-C8-O9-H16 -176°", "energy_above_the_lowest_kj_per_mol": 8.2}
{"conformer": "4", "shape": "C6-C7-C8-O9 -61°; C7-C8-O9-H16 -75°", "energy_above_the_lowest_kj_per_mol": 10.5}
{"conformer": "5", "shape": "C6-C7-C8-O9 51°; C7-C8-O9-H16 168°", "energy_above_the_lowest_kj_per_mol": 12.7}

O=C1O[C@H](F)C[C@@H]1CO

{"conformer": "1", "shape": "C6-C7-C8-O9 178°; C7-C8-O9-H16 51°; hydrogen bond O9-H···O1 2.21 Å", "energy_above_the_lowest_kj_per_mol": 0.0}
{"conformer": "2", "shape": "C6-C7-C8-O9 178°; C7-C8-O9-H16 56°; hydrogen bond O9-H···O1 2.13 Å", "energy_above_the_lowest_kj_per_mol": 3.3}
{"conformer": "3", "shape": "C6-C7-C8-O9 66°; C7-C8-O9-H16 -177°", "energy_above_the_lowest_kj_per_mol": 3.8}
{"conformer": "4", "shape": "C6-C7-C8-O9 -53°; C7-C8-O9-H16 -77°", "energy_above_the_lowest_kj_per_mol": 6.3}
{"conformer": "5", "shape": "C6-C7-C8-O9 65°; C7-C8-O9-H16 177°", "energy_above_the_lowest_kj_per_mol": 10.8}

O=C1O[C@H](F)C[C@H]1Cc1ccccc1

{"conformer": "1", "shape": "C6-C7-C8-C9 49°; C7-C8-C9-C10 -97°", "energy_above_the_lowest_kj_per_mol": 0.0}
{"conformer": "2", "shape": "C6-C7-C8-C9 -63°; C7-C8-C9-C10 -72°", "energy_above_the_lowest_kj_per_mol": 2.6}
{"conformer": "3", "shape": "C6-C7-C8-C9 52°; C7-C8-C9-C10 -96°", "energy_above_the_lowest_kj_per_mol": 7.1}
{"conformer": "4", "shape": "C6-C7-C8-C9 -157°; C7-C8-C9-C10 -87°", "energy_above_the_lowest_kj_per_mol": 10.5}

O=C1O[C@H](F)C[C@@H]1Cc1ccccc1

{"conformer": "1", "shape": "C6-C7-C8-C9 66°; C7-C8-C9-C10 -105°", "energy_above_the_lowest_kj_per_mol": 0.0}
{"conformer": "2", "shape": "C6-C7-C8-C9 -54°; C7-C8-C9-C10 -81°", "energy_above_the_lowest_kj_per_mol": 5.2}
{"conformer": "3", "shape": "C6-C7-C8-C9 -50°; C7-C8-C9-C10 -83°", "energy_above_the_lowest_kj_per_mol": 6.7}
{"conformer": "4", "shape": "C6-C7-C8-C9 179°; C7-C8-C9-C10 -81°", "energy_above_the_lowest_kj_per_mol": 7.9}
{"conformer": "5", "shape": "C6-C7-C8-C9 65°; C7-C8-C9-C10 76°", "energy_above_the_lowest_kj_per_mol": 8.0}

O=C1O[C@H](F)C[C@@H]1F

{"conformer": "1", "shape": "differs in other angles", "energy_above_the_lowest_kj_per_mol": 0.0}
{"conformer": "2", "shape": "differs in other angles", "energy_above_the_lowest_kj_per_mol": 4.3}